Computed reaction enthalpies from bond strengths (isolated molecules, 298.15 K, bond dissociation enthalpies in kJ/mol, ±1.9 kJ/mol)

OCC1=NCCO1 + [H][H] → CO + C1=NCCO1: ΔH -2.1 kJ/mol
  broken: C-C in OCC1=NCCO1 442.0, H-H in [H][H] 435.4
  formed: C-H in CO 401.6, C-H in C1=NCCO1 477.9

[SiH3]C1=NCCO1 + ClCl → [SiH3]C1=NC(Cl)CO1 + Cl: ΔH -126.9 kJ/mol
  broken: C-H in [SiH3]C1=NCCO1 356.8, Cl-Cl in ClCl 242.0
  formed: C-Cl in [SiH3]C1=NC(Cl)CO1 294.6, H-Cl in Cl 431.1

C=CC1CCCC(F)O1 + Br → C=CBr + FC1CCCCO1: ΔH 38.0 kJ/mol
  broken: C-C in C=CC1CCCC(F)O1 415.6, Br-H in Br 364.7
  formed: C-Br in C=CBr 333.9, C-H in FC1CCCCO1 408.4